## Proton affinities of COC(=O)c1cnc(Cl)cn1, calculated (isolated molecules, 298.15 K, ±2 kJ/mol)

| ion formed | atom | proton affinity (kJ/mol) |
| --- | --- | --- |
| COC(=O)c1cnc(Cl)c[nH+]1 | N | 876 |
| COC(=O)c1c[nH+]c(Cl)cn1 | N | 852 |
| COC(=[OH+])c1cnc(Cl)cn1 | O | 847 |
| C[OH+]C(=O)c1cnc(Cl)cn1 | O | 771 |